Conformers (calculated, isolated molecules, atoms numbered as in the SMILES, hydrogens last, ±0.1 kcal/mol)

CO[C@H](O)CN:

| conformer | shape | ΔE (kcal/mol) |
| --- | --- | --- |
| 1 | C1-O2-C3-O4 -62°; O2-C3-O4-H11 -81°; O2-C3-C5-N6 70°; C3-C5-N6-H14 -74°; hydrogen bond O4-H···N6 2.13 Å | 0.00 |
| 2 | C1-O2-C3-O4 -69°; O2-C3-O4-H11 -62°; O2-C3-C5-N6 -62°; C3-C5-N6-H14 64° | 2.71 |
| 3 | C1-O2-C3-O4 -67°; O2-C3-O4-H11 -64°; O2-C3-C5-N6 -59°; C3-C5-N6-H14 51° | 2.90 |
| 4 | C1-O2-C3-O4 -65°; O2-C3-O4-H11 -63°; O2-C3-C5-N6 64°; C3-C5-N6-H14 -50° | 3.09 |
| 5 | C1-O2-C3-O4 -68°; O2-C3-O4-H11 -56°; O2-C3-C5-N6 -176°; C3-C5-N6-H14 -178° | 3.40 |

CO[C@H](O)CP(C)C:

| conformer | shape | ΔE (kcal/mol) |
| --- | --- | --- |
| 1 | C1-O2-C3-O4 -63°; O2-C3-O4-H13 -72°; O2-C3-C5-P6 64°; C3-C5-P6-C7 -93° | 0.00 |
| 2 | C1-O2-C3-O4 -65°; O2-C3-O4-H13 -63°; O2-C3-C5-P6 -173°; C3-C5-P6-C7 -85° | 2.09 |

CO[C@H](O)CSC:

| conformer | shape | ΔE (kcal/mol) |
| --- | --- | --- |
| 1 | C1-O2-C3-O4 -63°; O2-C3-O4-H12 -76°; O2-C3-C5-S6 74°; C3-C5-S6-C7 -80° | 0.00 |
| 2 | C1-O2-C3-O4 -69°; O2-C3-O4-H12 -60°; O2-C3-C5-S6 -69°; C3-C5-S6-C7 83° | 2.36 |
| 3 | C1-O2-C3-O4 -63°; O2-C3-O4-H12 -155°; O2-C3-C5-S6 172°; C3-C5-S6-C7 71° | 3.05 |
| 4 | C1-O2-C3-O4 -70°; O2-C3-O4-H12 -59°; O2-C3-C5-S6 -72°; C3-C5-S6-C7 -81° | 3.69 |

CO[C@H](O)Cc1ccco1:

| conformer | shape | ΔE (kcal/mol) |
| --- | --- | --- |
| 1 | C1-O2-C3-O4 -63°; O2-C3-O4-H15 -74°; O2-C3-C5-C6 59°; C3-C5-C6-C7 -116° | 0.00 |
| 2 | C1-O2-C3-O4 -69°; O2-C3-O4-H15 -61°; O2-C3-C5-C6 -65°; C3-C5-C6-C7 111° | 1.02 |
| 3 | C1-O2-C3-O4 -65°; O2-C3-O4-H15 -67°; O2-C3-C5-C6 -178°; C3-C5-C6-C7 -117° | 1.12 |
| 4 | C1-O2-C3-O4 -65°; O2-C3-O4-H15 -77°; O2-C3-C5-C6 177°; C3-C5-C6-C7 95° | 1.13 |
| 5 | C1-O2-C3-O4 63°; O2-C3-O4-H15 58°; O2-C3-C5-C6 -58°; C3-C5-C6-C7 -93° | 2.36 |